## Acidities, calculated (isolated molecules, 298.15 K, from a machine-learned potential, ±2 kJ/mol)

### O=Cc1cccc(C=CCS)c1

ion formed,atom,deprotonation enthalpy (kJ/mol)
O=Cc1cccc(C=CC[S-])c1,S,1438

### O=[N+]([O-])CC=Cc1cccc(C(F)(F)F)c1

ion formed,atom,deprotonation enthalpy (kJ/mol)
O=[N+]([O-])[CH-]C=Cc1cccc(C(F)(F)F)c1,C,1380

### O=[N+]([O-])CC=Cc1cccc(CO)c1

ion formed,atom,deprotonation enthalpy (kJ/mol)
O=[N+]([O-])[CH-]C=Cc1cccc(CO)c1,C,1396
O=[N+]([O-])CC=Cc1cccc(C[O-])c1,O,1517